Distorted molecules, calculated positions (Å) and forces (eV/Å, ±0.009). Atoms in the order of the SMILES, hydrogens last

C[S@@](=O)C(=O)/C=C/[C@H](O)c1cccs1:

Energy above the relaxed shape: 0.866 eV

C1: at (-1.809, 3.007, -2.012); force (-0.639, -2.012, 2.294)
S2: at (-0.397, 2.186, -2.741); force (0.318, -0.841, 0.152)
O3: at (0.775, 2.341, -1.826); force (-0.531, 0.219, -0.245)
C4: at (-1.216, 0.472, -2.546); force (-0.693, 1.063, -1.851)
O5: at (-2.176, 0.320, -3.300); force (1.103, 0.092, 1.229)
C6: at (-0.629, -0.557, -1.730); force (0.270, -0.317, 0.562)
C7: at (0.454, -0.391, -0.923); force (-1.369, -2.548, -0.419)
C8: at (0.962, -1.547, -0.034); force (-0.512, -0.931, -3.309)
O9: at (0.187, -2.771, -0.389); force (0.662, 1.235, 0.675)
C10: at (0.851, -1.140, 1.337); force (-1.355, -0.277, 0.963)
C11: at (1.855, -1.120, 2.216); force (0.546, 0.530, 2.466)
C12: at (1.392, -0.736, 3.533); force (0.089, 0.514, 0.331)
C13: at (0.006, -0.453, 3.559); force (4.675, -1.038, 0.426)
S14: at (-0.664, -0.744, 2.107); force (-1.131, -0.213, -2.686)
H15: at (-2.716, 2.720, -2.553); force (0.289, 0.201, -0.093)
H16: at (-1.605, 4.047, -2.045); force (0.012, 0.927, 0.133)
H17: at (-1.915, 2.589, -0.914); force (0.288, 1.134, -2.005)
H18: at (-1.202, -1.477, -1.854); force (0.525, -0.042, 0.399)
H19: at (0.929, 0.542, -0.860); force (0.675, 1.010, 0.154)
H20: at (2.024, -1.780, -0.307); force (-0.731, 0.485, 0.413)
H21: at (0.371, -3.429, 0.297); force (-0.001, 0.332, -0.178)
H22: at (2.883, -1.353, 1.970); force (-0.133, 0.017, 0.042)
H23: at (2.080, -0.620, 4.410); force (-0.931, -0.136, -0.948)
H24: at (-0.462, -0.208, 4.438); force (-1.425, 0.596, 1.495)

N#C[C@@H](Cc1ccccc1)CC(F)F:

Energy above the relaxed shape: 0.978 eV

N1: at (2.735, 3.062, 0.772); force (2.714, 3.407, 0.389)
C2: at (2.033, 2.193, 0.661); force (-3.029, -3.816, -0.274)
C3: at (1.139, 1.012, 0.486); force (1.402, 0.342, 0.884)
C4: at (-0.185, 1.482, -0.061); force (-0.651, -2.131, 0.518)
C5: at (-1.206, 0.337, -0.107); force (2.226, 2.032, -3.059)
C6: at (-1.693, -0.122, 1.036); force (-2.759, -2.478, 0.579)
C7: at (-2.641, -1.190, 0.977); force (-0.373, -0.551, 0.114)
C8: at (-3.056, -1.757, -0.244); force (2.661, 2.249, 0.370)
C9: at (-2.420, -1.227, -1.446); force (-1.705, -1.292, 2.151)
C10: at (-1.511, -0.200, -1.400); force (-1.165, -0.853, 2.442)
C11: at (1.878, -0.012, -0.425); force (-2.204, 0.363, 0.715)
C12: at (3.147, -0.451, 0.166); force (0.074, -3.232, 1.675)
F13: at (3.718, -1.447, -0.571); force (-0.158, 0.531, -0.222)
F14: at (2.941, -1.091, 1.439); force (-0.149, 1.191, -1.505)
H15: at (0.963, 0.577, 1.506); force (0.353, 0.223, -0.914)
H16: at (-0.077, 1.791, -1.038); force (0.484, 0.999, -2.104)
H17: at (-0.506, 2.304, 0.512); force (-0.649, 0.919, 0.781)
H18: at (-1.489, 0.349, 1.954); force (0.388, 0.346, 0.991)
H19: at (-3.055, -1.608, 1.910); force (0.252, 0.388, -0.528)
H20: at (-3.710, -2.597, -0.221); force (-0.433, -0.301, -0.373)
H21: at (-2.796, -1.713, -2.305); force (0.214, -0.033, -1.303)
H22: at (-1.114, 0.155, -2.298); force (0.780, 0.754, -1.012)
H23: at (1.126, -0.821, -0.490); force (0.852, -0.066, -0.362)
H24: at (2.062, 0.442, -1.396); force (-0.009, -0.104, -0.096)
H25: at (3.868, 0.289, 0.346); force (0.882, 1.110, 0.142)

OB(O)[C@@H]1C=C1c1ccc(Cl)cc1:

Energy above the relaxed shape: 6.163 eV

O1: at (2.803, 1.085, 2.668); force (3.216, -1.369, 1.322)
B2: at (1.667, 0.440, 2.349); force (1.998, -2.811, 2.076)
O3: at (1.663, -0.950, 2.594); force (0.010, 1.316, -0.330)
C4: at (0.458, 1.172, 1.963); force (7.436, 7.007, -3.892)
C5: at (-0.782, 0.855, 2.060); force (-15.268, -0.841, 11.149)
C6: at (-0.562, 0.493, 0.957); force (3.055, -2.118, -8.610)
C7: at (-0.687, 0.099, -0.404); force (4.995, 0.019, -0.610)
C8: at (-1.747, -0.593, -0.849); force (-2.851, 0.864, 1.956)
C9: at (-1.833, -0.985, -2.119); force (-8.864, -3.338, 1.320)
C10: at (-0.781, -0.947, -2.791); force (-2.991, -5.073, -10.568)
Cl11: at (-0.872, -1.594, -4.748); force (-0.256, 0.485, 2.338)
C12: at (0.254, -0.333, -2.660); force (14.599, 6.020, 3.377)
C13: at (0.482, 0.154, -1.295); force (-3.539, -0.170, -0.431)
H14: at (3.538, 0.463, 3.111); force (-2.758, 2.007, -1.733)
H15: at (0.759, -1.243, 2.558); force (-0.376, -0.512, -0.128)
H16: at (0.668, 2.381, 1.612); force (-0.223, -2.919, 1.286)
H17: at (-1.808, 0.781, 2.714); force (2.891, 0.715, -0.857)
H18: at (-2.603, -0.639, -0.202); force (-0.340, -0.252, 0.117)
H19: at (-2.798, -1.460, -2.542); force (1.795, 0.837, 0.870)
H20: at (1.285, -0.307, -3.327); force (-3.309, -0.167, 1.395)
H21: at (1.364, 0.620, -0.940); force (0.777, 0.302, -0.047)